**Enthalpies of homolysis (calculated, gas phase, 298.15 K, some bonds left out, from a machine-learned potential, ±0.4 kcal/mol)**

CC(=O)CC1NC1C

bond,radicals formed,enthalpy of homolysis (kcal/mol)
C-H,C[C]1NC1CC(C)=O + [H],102.9
C-H,CC(=O)C[C]1NC1C + [H],102.3
C-H,[CH2]C1NC1CC(C)=O + [H],98.3
C-C,CC(=O)CC1[CH]N1 + [CH3],96.0
C-H,[CH2]C(=O)CC1NC1C + [H],96.0
N-H,CC(=O)CC1[N]C1C + [H],95.2
C-C,[CH2]C(C)=O + CC1[CH]N1,90.5
C-H,CC(=O)[CH]C1NC1C + [H],87.9
C-C,[CH3] + CC1NC1C[C]=O,84.7
C-C,C[C]=O + [CH2]C1NC1C,80.1

Nc1cccnc1CO

bond,radicals formed,enthalpy of homolysis (kcal/mol)
C-H,Nc1c[c]cnc1CO + [H],113.3
C-H,Nc1[c]ccnc1CO + [H],113.0
C-H,Nc1cc[c]nc1CO + [H],109.0
O-H,Nc1cccnc1C[O] + [H],106.3
C-N,[NH2] + OCc1[c]cccn1,105.0
C-C,Nc1[c]nccc1 + [CH2]O,97.5
N-H,[NH]c1cccnc1CO + [H],92.0
C-O,[CH2]c1ncccc1N + [OH],84.4
C-H,Nc1cccnc1[CH]O + [H],80.0

CSc1ccc[nH]1

bond,radicals formed,enthalpy of homolysis (kcal/mol)
C-H,CSc1[c]cc[nH]1 + [H],119.5
C-H,CSc1c[c]c[nH]1 + [H],119.2
C-H,CSc1cc[c][nH]1 + [H],117.2
C-H,[CH2]Sc1ccc[nH]1 + [H],92.8
C-S,C[S] + [c]1ccc[nH]1,92.1
N-H,CSC1=CC=C[N]1 + [H],85.3
C-S,[CH3] + [S]c1ccc[nH]1,55.9

C#CCSC

bond,radicals formed,enthalpy of homolysis (kcal/mol)
C-H,[C]#CCSC + [H],133.2
C-C,[C]#C + [CH2]SC,116.2
C-H,C#CCS[CH2] + [H],94.6
C-H,C#C[CH]SC + [H],82.3
C-S,C#CC[S] + [CH3],75.2
C-S,C#C[CH2] + C[S],60.8

CCc1cnsc1

bond,radicals formed,enthalpy of homolysis (kcal/mol)
C-H,CCc1[c]snc1 + [H],116.9
C-H,CCc1[c]nsc1 + [H],110.2
C-C,[CH2]C + [c]1cnsc1,105.7
C-H,[CH2]Cc1cnsc1 + [H],101.6
C-H,C[CH]c1cnsc1 + [H],88.0
C-C,[CH3] + [CH2]c1cnsc1,78.5

NCCCCCF

bond,radicals formed,enthalpy of homolysis (kcal/mol)
C-F,[CH2]CCCCN + [F],113.2
C-H,NCCC[CH]CF + [H],99.6
C-H,NCCCC[CH]F + [H],99.5
C-H,NCC[CH]CCF + [H],99.2
N-H,[NH]CCCCCF + [H],99.0
C-H,NC[CH]CCCF + [H],99.0
C-C,[CH2]CCCN + [CH2]F,91.9
C-H,N[CH]CCCCF + [H],91.7
C-C,[CH2]CCN + [CH2]CF,89.8
C-C,[CH2]CN + [CH2]CCF,89.2
C-N,[NH2] + [CH2]CCCCF,85.3
C-C,[CH2]N + [CH2]CCCF,81.7

CCC(=O)Cl

bond,radicals formed,enthalpy of homolysis (kcal/mol)
C-H,[CH2]CC(=O)Cl + [H],102.3
C-H,C[CH]C(=O)Cl + [H],92.7
C-C,[CH2]C + O=[C]Cl,87.3
C-C,[CH3] + [CH2]C(=O)Cl,86.5
C-Cl,CC[C]=O + [Cl],84.7

CC(N)C(=O)OCC=O

bond,radicals formed,enthalpy of homolysis (kcal/mol)
C-H,[CH2]C(N)C(=O)OCC=O + [H],102.7
N-H,CC([NH])C(=O)OCC=O + [H],101.9
C-O,CC(N)[C]=O + [O]CC=O,99.6
C-H,CC(N)C(=O)O[CH]C=O + [H],90.4
C-H,CC(N)C(=O)OC[C]=O + [H],89.7
C-C,C[CH]N + O=[C]OCC=O,88.6
C-C,[CH2]OC(=O)C(C)N + [CH]=O,81.3
C-N,C[CH]C(=O)OCC=O + [NH2],80.2
C-H,C[C](N)C(=O)OCC=O + [H],79.6
C-C,[CH3] + N[CH]C(=O)OCC=O,71.0